Computed acidities (gas phase, 298.15 K, machine-learned potential, ±0.6 kcal/mol):

**CC(C)c1cc2ccc(O)cc2o1**

ion formed                atom  deprotonation enthalpy (kcal/mol)
CC(C)c1cc2ccc([O-])cc2o1  O     347.1

**NCC(=O)OCC=O**

ion formed        atom  deprotonation enthalpy (kcal/mol)
NCC(=O)O[CH-]C=O  C     351.9
N[CH-]C(=O)OCC=O  C     361.3
[NH-]CC(=O)OCC=O  N     382.9

**C#CCCC(=O)C(=O)CCC(=O)O**

ion formed                   atom  deprotonation enthalpy (kcal/mol)
C#CCCC(=O)C(=O)CCC(=O)[O-]   O     328.7
C#CCCC(=O)C(=O)[CH-]CC(=O)O  C     328.9
C#CC[CH-]C(=O)C(=O)CCC(=O)O  C     345.7
C#CCCC(=O)C(=O)C[CH-]C(=O)O  C     353.0
[C-]#CCCC(=O)C(=O)CCC(=O)O   C     364.5